Calculated geometry (isolated molecules, Å, at the energy minimum)

**C=Cc1ccc2ccccc2n1, C11H9N**

Rotational constants (GHz): 2.802, 0.612, 0.502

21
C11H9N
C -1.0500 0.8210 -0.8609
H 1.6278 -2.9168 0.5991
C 2.2939 -1.4544 2.0090
C -1.9367 1.8451 -1.4292
C -0.1557 -1.4119 -0.8027
C -2.7829 1.6779 -2.4493
C 1.5429 -1.8965 0.9495
H 2.9798 -2.1263 2.5049
H 2.7735 0.2166 3.2914
C 0.6461 -1.0205 0.2965
H -1.8612 2.8056 -0.9363
H -0.0926 -2.4264 -1.1742
C -0.9950 -0.5038 -1.3781
C 1.3135 0.7496 1.8375
H -2.8921 0.7360 -2.9679
H -1.6131 -0.7826 -2.2182
H -3.3967 2.4974 -2.7913
C 2.1762 -0.1194 2.4556
C 0.5284 0.3176 0.7425
N -0.3141 1.2167 0.1605
H 1.2081 1.7751 2.1614

**CC(=O)Nc1ccc2ccc(C(=O)O)nc2c1, C12H10N2O3**

Rotational constants (GHz): 1.356, 0.206, 0.179

27
C12H10N2O3
H -0.5578 -2.8843 -0.4719
C 3.0423 0.0070 -0.6387
C 3.4653 1.2978 -0.4668
H 1.8276 -2.4180 -0.8685
C 1.6839 -0.3141 -0.4245
H 3.7314 -0.7725 -0.9352
H -2.9139 -0.2408 0.5722
O 4.0610 4.0659 -0.0311
O -2.6653 -3.2793 -0.1794
C 1.1605 -1.6186 -0.5746
C -0.1643 -1.8893 -0.3561
C 2.9311 3.6897 0.1225
H -5.1812 -2.6975 -0.0606
H 4.4881 1.6081 -0.6137
C -3.1305 -2.2173 0.1782
H 1.1414 3.9339 0.5353
O 1.9343 4.4976 0.4877
C -1.0402 -0.8409 0.0310
N -2.4034 -1.0541 0.2764
N 1.2357 2.0057 0.1289
C 2.5098 2.2583 -0.0797
H -4.9332 -1.0459 0.5471
C -0.5587 0.4405 0.1842
C 0.8025 0.7257 -0.0378
H -4.6826 -2.4399 1.6082
H -1.2080 1.2548 0.4786
C -4.5758 -2.0726 0.5884